## Reaction enthalpies from bond strengths (computed, isolated molecules, 298.15 K, bond dissociation enthalpies in kcal/mol, ±0.5 kcal/mol)

C=CC1(C)OCCO1 + Cl -> C=CC1(CCl)OCCO1 + [H][H]; broken C-H in C=CC1(C)OCCO1 104.5, Cl-H in Cl 103.0; formed C-Cl in C=CC1(CCl)OCCO1 85.7, H-H in [H][H] 104.1; ΔH 207.5 - 189.8 = 17.7 kcal/mol

C#CCC(O)CC=O + S -> C#CCS + O=CCCO; broken C-C in C#CCC(O)CC=O 76.5, S-H in S 90.9; formed C-S in C#CCS 61.5, C-H in O=CCCO 95.0; ΔH 167.4 - 156.5 = 10.9 kcal/mol

CCCSCSC + [H][H] -> CCCS + CSC; broken S-C in CCCSCSC 67.0, H-H in [H][H] 104.1; formed S-H in CCCS 86.9, C-H in CSC 93.5; ΔH 171.1 - 180.4 = -9.3 kcal/mol

OCOCC(F)(F)F + ClCl -> Cl + OCOC(Cl)C(F)(F)F; broken H-C in OCOCC(F)(F)F 97.1, Cl-Cl in ClCl 57.8; formed H-Cl in Cl 103.0, C-Cl in OCOC(Cl)C(F)(F)F 80.5; ΔH 154.9 - 183.5 = -28.6 kcal/mol